Computed geometry (gas phase, Å, at the energy minimum)

40
C13H23NO2S
H -0.88 -0.14 -4.05
C -0.42 -2.68 1.13
H 0.78 -4.50 1.31
H 1.42 3.59 1.10
C -0.26 -0.08 -3.15
H 0.34 1.43 1.92
C -0.65 1.90 1.86
S -1.59 1.05 0.57
H -1.18 1.68 2.78
H 0.30 4.89 0.70
C -0.41 -1.90 2.43
C 0.27 3.24 -0.67
H -1.45 1.52 -2.29
H -0.76 3.35 -1.01
C -0.30 0.70 -0.69
C 0.32 -0.62 -0.21
H -1.27 -3.36 1.13
O 1.48 -0.68 0.14
H 0.88 -4.54 -1.06
H -0.52 3.79 2.56
C -1.08 0.53 -2.01
C 0.99 -3.54 -0.65
H 1.26 1.65 -1.75
C -0.55 -1.88 -0.17
C 0.76 1.79 -0.79
N -0.62 3.33 1.66
H -1.97 -0.08 -1.84
H -1.59 -1.64 -0.39
H 0.07 -1.08 -2.90
H 1.53 1.60 -0.04
C 0.86 -3.50 0.88
H 1.71 -3.00 1.32
H 0.61 0.53 -3.39
H -1.33 -1.33 2.56
H 0.43 -1.21 2.46
H 0.89 3.86 -1.31
C 0.40 3.81 0.74
O -0.10 -2.77 -1.18
H -0.31 -2.58 3.27
H 1.93 -3.12 -0.97

Structure: CC[C@@]1(C(=O)[C@H]2OCC[C@H]2C)CCCNCS1

44
C14H26N2OS
H -0.82 -2.71 0.26
H 2.68 1.16 -0.00
H -1.49 2.46 2.42
C 3.22 1.28 2.06
C -0.56 2.21 2.94
C 0.03 -0.19 -0.68
S -1.08 -4.64 -1.14
H -2.48 -2.86 -0.35
H -1.34 1.13 -2.76
C -1.17 0.06 -2.89
H 2.88 0.95 3.05
H 1.32 3.19 3.35
H 4.20 0.83 1.90
C 0.08 -2.62 -2.37
H -2.50 -0.66 0.21
C 0.04 1.23 -0.16
H 0.95 -2.54 -1.71
H -0.23 -0.07 -3.41
H -2.64 0.77 -0.80
H -1.97 -0.35 -3.51
H -0.84 -4.21 -3.50
C -0.20 -4.08 -2.63
N 0.98 2.96 1.29
H -0.77 2.09 4.00
H 0.12 4.29 2.67
H 0.71 -4.67 -2.76
H 0.14 -0.86 0.18
C -1.44 -2.93 -0.62
C -1.18 -0.63 -1.53
H -3.32 -0.77 -1.35
C 0.07 0.96 2.32
C 2.26 0.86 0.96
H -0.66 0.21 2.03
H 0.30 -2.09 -3.30
C 0.49 3.27 2.63
C -2.49 -0.31 -0.82
H 3.33 2.36 2.08
H 0.37 3.39 0.61
H 0.76 0.50 3.02
C 0.87 1.51 1.09
H 0.95 -0.30 -1.26
O -0.58 2.13 -0.71
N -1.14 -2.10 -1.77
H 2.16 -0.22 0.94

Structure: CC[C@@]1(C(=O)CC(C)(C)N2CCSC2)CCCN1

37
C14H19FNOP
C 0.76 -3.16 2.30
H -3.98 2.26 -1.50
F 0.12 -1.30 3.75
C 2.99 -2.11 1.47
H 3.39 -0.05 0.94
C -2.08 1.26 -1.64
P -1.96 1.65 -3.43
H 3.67 -0.42 2.65
C -2.42 0.71 1.07
H 0.49 1.42 -3.16
C -0.28 1.03 -3.83
H -4.25 1.80 0.91
H -0.24 0.15 -1.45
H -0.28 -3.22 2.04
C -1.57 3.44 -3.29
C 3.76 -0.81 1.63
C -3.38 1.45 0.39
H 1.93 -2.17 3.93
H 3.39 -2.87 2.15
O 1.25 -0.98 -0.37
H -0.26 -0.06 -3.81
H -0.05 1.34 -4.85
H -2.43 3.97 -2.89
C -3.22 1.71 -0.97
H -2.55 0.50 2.13
H 3.09 -2.49 0.46
C 0.79 -1.09 0.75
C 1.13 -2.06 3.22
C -1.29 0.24 0.40
H -1.36 3.84 -4.28
C -1.12 0.52 -0.96
H 1.29 -4.10 2.37
H 4.82 -0.96 1.43
N -0.38 -0.51 1.16
H -0.60 -0.60 2.14
H -0.71 3.62 -2.64
C 1.51 -1.94 1.77

Structure: CC[C@@]1(C(=O)Nc2cccc(P(C)C)c2)C[C@@H]1F

44
C16H24N2O2
H -1.88 3.50 -1.22
H -1.13 -3.68 -1.70
H 1.71 -1.31 -1.05
H -1.07 -1.37 5.63
C -1.50 3.19 -0.24
H -1.03 -1.38 -2.66
C 0.77 1.23 -3.20
O -1.07 4.32 0.51
H -0.42 -3.10 -0.20
H 0.52 -3.07 -1.70
C -0.90 0.98 -1.28
H -1.28 0.59 -3.38
H -1.44 -0.91 3.20
H 2.79 -1.26 2.68
H 1.75 0.42 -0.75
N 0.60 -0.81 1.38
C -0.25 -0.38 -0.90
C -0.24 -1.33 4.95
H -0.36 4.74 0.02
C 0.65 -1.05 2.76
H 0.47 2.61 -0.85
H 2.47 -0.08 -3.04
O -1.63 -0.53 1.05
C 1.91 -1.28 3.32
H -1.10 2.28 -2.98
C -1.02 -1.53 -1.58
H 0.97 -0.91 -3.38
H -1.97 0.86 -1.09
H -2.33 2.76 0.32
H 1.24 -1.75 6.45
C -0.48 -2.92 -1.28
C 1.41 -0.10 -2.80
N 2.12 -1.52 4.61
C 1.05 -1.55 5.41
C -0.50 -0.57 0.60
H -2.05 -1.46 -1.24
H 1.49 -0.83 0.91
C -0.41 2.14 -0.41
H 0.84 1.38 -4.27
C -0.46 -1.08 3.60
C -0.70 1.29 -2.77
H -0.12 1.81 0.59
C 1.23 -0.37 -1.31
H 1.33 2.04 -2.73

Structure: CC[C@@]1(C(=O)Nc2cccnc2)CCCC[C@@H]1CCO

44
C16H24N2O2
H -2.33 1.91 0.95
H 5.94 2.61 -1.53
H -3.36 2.12 -1.20
H -0.32 -3.37 -1.40
C 2.76 2.65 -0.35
H 3.34 -0.56 -1.22
C -1.94 -0.73 2.84
C 4.01 3.13 -0.72
H -2.68 -2.75 2.63
C -2.31 1.02 0.32
C 4.96 2.26 -1.24
C -0.88 -1.28 -1.42
H -1.85 -3.06 0.29
N 1.30 0.64 -0.20
C 3.52 0.50 -1.07
H 2.00 3.30 0.06
H -2.93 -0.30 2.69
C 2.50 1.29 -0.53
H -1.89 -1.44 -1.79
H -0.09 -2.56 -2.96
H -0.95 1.19 2.63
H -0.93 -2.60 2.51
O 0.07 2.42 0.50
C -1.00 0.29 0.67
C 0.17 1.22 0.29
C -0.89 -1.15 0.11
O 1.34 -2.12 -1.52
H 4.25 4.17 -0.60
N 4.72 0.95 -1.42
H -0.51 -0.37 -1.90
H 0.11 -0.21 2.46
H 0.07 -1.55 0.48
H -1.77 -0.78 3.91
H -1.63 2.02 -1.48
H -3.15 0.40 0.62
C -0.89 0.18 2.22
C -2.49 1.46 -1.13
H -2.67 0.62 -1.80
H 1.29 -0.34 -0.42
H -2.95 -1.71 0.40
C -0.01 -2.43 -1.88
C -1.96 -2.06 0.71
H 1.91 -2.85 -1.76
C -1.88 -2.12 2.23

Structure: CC[C@@]1(C(=O)Nc2cccnc2)CCCC[C@H]1CCO

33
C13H17NO2
H 1.65 -2.47 -0.83
C 0.13 1.68 -3.52
H -2.71 -0.58 -1.30
C 0.28 -1.69 0.15
H -0.18 1.77 -4.55
H -1.79 0.97 -2.91
H -3.14 1.15 -1.24
C -0.79 1.24 -2.58
H 0.45 -2.20 3.69
C 0.88 1.43 -0.86
H -0.62 1.25 1.63
C -1.42 -0.79 1.78
H -2.08 -1.46 1.25
C 1.11 -0.64 2.35
O 1.59 -1.95 -0.02
C 1.79 1.87 -1.82
C 1.43 2.00 -3.15
H 1.70 -2.71 2.55
H 1.20 1.34 0.16
H 2.13 -1.71 3.94
C 0.02 -0.82 1.33
C -0.89 0.38 1.03
H 0.82 0.18 3.01
H 2.04 -0.33 1.85
H -1.59 -0.67 2.84
C -0.43 1.11 -1.23
H 2.80 2.12 -1.50
H -3.29 0.16 0.21
H 2.14 2.35 -3.89
C -2.69 0.33 -0.68
N -1.35 0.68 -0.28
O -0.56 -2.12 -0.60
C 1.36 -1.89 3.18

Structure: CC[C@@]1(C(=O)O)C[C@@H]1N(C)c1ccccc1